Bond lengths and angles, calculated (gas phase, atoms numbered as in the SMILES, hydrogens last)

C=C(CO/C=C\CF)C(F)(F)F

| bond | length (Å) |
| --- | --- |
| C1=C2 | 1.329 |
| C2-C3 | 1.506 |
| C3-O4 | 1.412 |
| O4-C5 | 1.361 |
| C5=C6 | 1.332 |
| C6-C7 | 1.486 |
| C7-F8 | 1.398 |
| C2-C9 | 1.498 |
| C9-F10 | 1.343 |
| C9-F11 | 1.344 |
| C9-F12 | 1.330 |

| angle | value (degrees) |
| --- | --- |
| C1-C2-C3 | 124.5 |
| C1-C2-C9 | 121.2 |
| C3-C2-C9 | 114.3 |
| C2-C3-O4 | 112.3 |
| C3-O4-C5 | 114.5 |
| O4-C5-C6 | 122.2 |
| C5-C6-C7 | 123.5 |
| C6-C7-F8 | 109.7 |
| C2-C9-F10 | 110.9 |
| C2-C9-F11 | 111.0 |
| C2-C9-F12 | 113.4 |
| F10-C9-F11 | 106.4 |
| F10-C9-F12 | 107.5 |
| F11-C9-F12 | 107.3 |

C=C(CO/C=C/CF)Cc1ccccc1

| bond | length (Å) |
| --- | --- |
| C1=C2 | 1.333 |
| C2-C3 | 1.505 |
| C3-O4 | 1.427 |
| O4-C5 | 1.349 |
| C5=C6 | 1.337 |
| C6-C7 | 1.484 |
| C7-F8 | 1.398 |
| C2-C9 | 1.505 |
| C9-C10 | 1.511 |
| C10:C11 | 1.393 |
| C11:C12 | 1.392 |
| C12:C13 | 1.390 |
| C13:C14 | 1.392 |
| C14:C15 | 1.389 |
| C15:C10 | 1.395 |

| angle | value (degrees) |
| --- | --- |
| C1-C2-C3 | 120.9 |
| C1-C2-C9 | 122.8 |
| C3-C2-C9 | 116.2 |
| C2-C3-O4 | 112.9 |
| C3-O4-C5 | 117.2 |
| O4-C5-C6 | 128.7 |
| C5-C6-C7 | 119.6 |
| C6-C7-F8 | 110.6 |
| C2-C9-C10 | 111.7 |
| C9-C10-C11 | 121.2 |
| C9-C10-C15 | 119.9 |
| C11-C10-C15 | 118.8 |
| C10-C11-C12 | 120.6 |
| C11-C12-C13 | 120.1 |

C=C(CO/C=C/CF)P(C)C

| bond | length (Å) |
| --- | --- |
| C1=C2 | 1.337 |
| C2-C3 | 1.498 |
| C3-O4 | 1.426 |
| O4-C5 | 1.348 |
| C5=C6 | 1.337 |
| C6-C7 | 1.484 |
| C7-F8 | 1.397 |
| C2-P9 | 1.834 |
| P9-C10 | 1.840 |
| P9-C11 | 1.838 |

| angle | value (degrees) |
| --- | --- |
| C1-C2-C3 | 119.6 |
| C1-C2-P9 | 118.0 |
| C3-C2-P9 | 122.4 |
| C2-C3-O4 | 109.3 |
| C3-O4-C5 | 115.8 |
| O4-C5-C6 | 128.1 |
| C5-C6-C7 | 119.9 |
| C6-C7-F8 | 110.5 |
| C2-P9-C10 | 100.8 |
| C2-P9-C11 | 101.2 |
| C10-P9-C11 | 99.1 |

C=C(CO/C=C\CF)P(C)C

| bond | length (Å) |
| --- | --- |
| C1=C2 | 1.338 |
| C2-C3 | 1.505 |
| C3-O4 | 1.428 |
| O4-C5 | 1.358 |
| C5=C6 | 1.334 |
| C6-C7 | 1.486 |
| C7-F8 | 1.395 |
| C2-P9 | 1.834 |
| P9-C10 | 1.838 |
| P9-C11 | 1.840 |

| angle | value (degrees) |
| --- | --- |
| C1-C2-C3 | 119.6 |
| C1-C2-P9 | 117.9 |
| C3-C2-P9 | 122.5 |
| C2-C3-O4 | 113.0 |
| C3-O4-C5 | 114.3 |
| O4-C5-C6 | 122.4 |
| C5-C6-C7 | 123.9 |
| C6-C7-F8 | 110.0 |
| C2-P9-C10 | 101.0 |
| C2-P9-C11 | 101.3 |
| C10-P9-C11 | 98.8 |

C=C(CO/C=C\CF)S(C)(=O)=O

| bond | length (Å) |
| --- | --- |
| C1=C2 | 1.331 |
| C2-C3 | 1.498 |
| C3-O4 | 1.424 |
| O4-C5 | 1.358 |
| C5=C6 | 1.334 |
| C6-C7 | 1.486 |
| C7-F8 | 1.404 |
| C2-S9 | 1.776 |
| S9-C10 | 1.762 |
| S9=O11 | 1.437 |
| S9=O12 | 1.433 |

| angle | value (degrees) |
| --- | --- |
| C1-C2-C3 | 124.7 |
| C1-C2-S9 | 118.5 |
| C3-C2-S9 | 116.6 |
| C2-C3-O4 | 110.7 |
| C3-O4-C5 | 116.9 |
| O4-C5-C6 | 121.3 |
| C5-C6-C7 | 122.7 |
| C6-C7-F8 | 110.2 |
| C2-S9-C10 | 104.9 |
| C2-S9-O11 | 106.0 |
| C2-S9-O12 | 108.2 |
| C10-S9-O11 | 108.5 |
| C10-S9-O12 | 107.7 |
| O11-S9-O12 | 120.5 |

C=C(CO/C=C\CF)SC

| bond | length (Å) |
| --- | --- |
| C1=C2 | 1.338 |
| C2-C3 | 1.504 |
| C3-O4 | 1.428 |
| O4-C5 | 1.357 |
| C5=C6 | 1.334 |
| C6-C7 | 1.485 |
| C7-F8 | 1.400 |
| C2-S9 | 1.762 |
| S9-C10 | 1.808 |

| angle | value (degrees) |
| --- | --- |
| C1-C2-C3 | 120.6 |
| C1-C2-S9 | 119.1 |
| C3-C2-S9 | 119.9 |
| C2-C3-O4 | 113.1 |
| C3-O4-C5 | 114.4 |
| O4-C5-C6 | 122.2 |
| C5-C6-C7 | 123.5 |
| C6-C7-F8 | 109.8 |
| C2-S9-C10 | 103.8 |